Calculated forces (eV/Å, ±0.009) and positions (Å), distorted molecules. Atoms in the order of the SMILES, hydrogens last

**Clc1ccc([C@H]2C=C[C@H](Br)C=C2)cc1**

Energy above the relaxed shape: 4.961 eV

Forces:
Cl1 2.012 -2.022 -0.158
C2 -0.685 1.371 4.013
C3 2.891 -3.038 -6.746
C4 -4.276 3.606 5.450
C5 0.455 -1.614 -2.335
C6 -2.054 5.622 -1.472
C7 1.593 -5.495 -5.120
C8 -5.431 -6.357 -0.696
C9 -0.181 4.756 9.635
Br10 -0.785 0.949 -0.230
C11 1.069 3.894 3.181
C12 -1.912 -6.688 -2.916
C13 0.326 -0.251 2.344
C14 -1.201 2.142 -6.647
H15 0.942 -1.323 2.916
H16 0.760 0.129 -1.889
H17 0.648 -0.620 1.293
H18 0.891 2.513 1.651
H19 0.999 1.422 -0.213
H20 1.148 1.014 -3.460
H21 -1.085 -1.067 -0.205
H22 3.595 1.868 -1.509
H23 0.660 -0.272 0.052
H24 -0.381 -0.536 3.062

Positions:
Cl1 3.560 -3.561 -1.027
C2 2.406 -2.405 -0.927
C3 1.960 -1.947 0.434
C4 1.048 -1.055 0.341
C5 0.508 -0.393 -0.737
C6 -0.571 0.523 -0.544
C7 -1.828 0.080 0.122
C8 -2.357 0.630 1.137
C9 -1.864 1.730 1.631
Br10 -3.293 3.063 1.762
C11 -0.697 2.362 1.159
C12 -0.089 1.979 0.121
C13 0.894 -0.820 -2.013
C14 1.909 -1.836 -2.007
H15 2.341 -2.459 1.207
H16 0.560 -0.823 1.381
H17 -0.933 0.873 -1.592
H18 -2.255 -0.938 -0.402
H19 -3.240 0.054 1.557
H20 -1.940 1.465 2.969
H21 -0.257 3.273 1.663
H22 0.771 2.270 -0.266
H23 0.363 -0.421 -2.880
H24 2.260 -1.988 -3.151

**CP(C)[C@@H]1CCC1=O**

Energy above the relaxed shape: 2.894 eV

Forces:
C1 -4.684 0.594 0.958
P2 3.423 0.134 -0.510
C3 -4.668 -0.564 3.947
C4 -1.389 -3.531 5.729
C5 4.368 4.391 -2.254
C6 3.812 5.183 1.189
C7 -3.229 3.156 -2.385
O8 1.238 -1.160 0.990
H9 1.662 0.071 -0.994
H10 1.340 -1.023 -0.316
H11 0.543 0.514 -0.362
H12 2.147 -0.957 -0.176
H13 1.818 1.234 -1.943
H14 -0.193 -0.024 -1.261
H15 0.134 1.458 0.345
H16 -1.661 -0.018 -0.517
H17 -1.579 -3.376 -0.189
H18 -2.400 -5.389 -3.302
H19 -0.682 -0.695 1.051

Positions:
C1 -0.423 -0.475 2.337
P2 -1.365 0.226 0.830
C3 -1.195 -1.271 -0.277
C4 0.294 1.131 0.007
C5 0.091 1.404 -1.365
C6 1.170 0.347 -1.725
C7 1.447 0.055 -0.214
O8 2.136 -0.643 0.427
H9 -1.281 -1.064 2.859
H10 0.444 -1.004 2.120
H11 -0.308 0.266 3.123
H12 -0.340 -1.817 -0.107
H13 -2.052 -1.941 0.314
H14 -1.524 -1.074 -1.254
H15 0.537 1.785 0.801
H16 -0.824 1.277 -1.841
H17 0.554 2.608 -1.536
H18 0.811 -0.388 -2.217
H19 2.003 0.789 -2.363